Vibrations (calculated, gas phase, harmonic)

C=C([C@H]1CC[C@](Br)(C(=O)C[C@@H]2C[C@@H](S)S2)S1)C(F)(F)F, C12H14BrF3OS3:

Frequencies (harmonic, cm-1): 12, 30, 41, 48, 52, 63, 85, 102, 118, 144, 158, 161, 181, 212, 225, 242, 274, 296, 307, 328, 342, 352, 379, 394, 422, 432, 501, 509, 523, 542, 580, 600, 622, 631, 663, 698, 732, 759, 765, 798, 803, 825, 845, 876, 880, 892, 943, 950, 960, 978, 1003, 1029, 1044, 1065, 1093, 1106, 1143, 1154, 1165, 1168, 1175, 1197, 1214, 1219, 1233, 1259, 1278, 1288, 1307, 1315, 1326, 1340, 1356, 1392, 1397, 1449, 1472, 1478, 1479, 1497, 1708, 1759, 2692, 3044, 3069, 3070, 3076, 3087, 3095, 3100, 3116, 3131, 3134, 3140, 3164, 3263
Zero-point energy: 643 kJ/mol
Entropy at 298.15 K (vibrations below 60 cm^-1 counted as 60): 638.9 J/(mol K)
Rotational constants (GHz): 0.238, 0.157, 0.105

C=C([C@H]1CC[C@@](Br)(C(=O)C[C@H]2C[C@H](S)S2)S1)C(F)(F)F, C12H14BrF3OS3:

Frequencies (harmonic, cm-1): 20, 30, 36, 46, 51, 58, 97, 114, 123, 124, 140, 165, 175, 195, 224, 249, 267, 290, 307, 314, 331, 344, 369, 389, 420, 435, 488, 513, 520, 532, 574, 584, 622, 642, 669, 684, 729, 738, 764, 779, 813, 823, 840, 871, 894, 910, 947, 953, 991, 994, 1001, 1018, 1043, 1063, 1088, 1111, 1150, 1162, 1166, 1168, 1173, 1206, 1217, 1220, 1250, 1266, 1284, 1286, 1310, 1323, 1337, 1344, 1358, 1407, 1409, 1455, 1458, 1477, 1480, 1497, 1709, 1762, 2692, 3031, 3062, 3071, 3072, 3072, 3089, 3096, 3115, 3120, 3136, 3137, 3157, 3260
Zero-point energy: 643 kJ/mol
Entropy at 298.15 K (vibrations below 60 cm^-1 counted as 60): 641.8 J/(mol K)
Rotational constants (GHz): 0.221, 0.155, 0.102

C=C([C@H]1CC[C@H](C)CO1)[N+](=O)[O-], C8H13NO3:

Frequencies (harmonic, cm-1): 42, 74, 81, 146, 207, 220, 247, 266, 310, 331, 386, 425, 427, 483, 508, 539, 599, 672, 723, 807, 834, 857, 890, 901, 932, 958, 975, 990, 1015, 1032, 1077, 1123, 1143, 1158, 1185, 1212, 1230, 1265, 1309, 1330, 1339, 1351, 1374, 1384, 1396, 1398, 1415, 1422, 1429, 1484, 1493, 1504, 1508, 1508, 1586, 1713, 2977, 3009, 3015, 3029, 3032, 3044, 3079, 3100, 3106, 3113, 3114, 3186, 3294
Zero-point energy: 552 kJ/mol
Entropy at 298.15 K (vibrations below 60 cm^-1 counted as 60): 439.6 J/(mol K)
Rotational constants (GHz): 2.324, 0.508, 0.451

C=C([C@H]1CC[C@@H](C)CO1)[N+](=O)[O-], C8H13NO3:

Frequencies (harmonic, cm-1): 42, 74, 80, 151, 192, 204, 241, 297, 315, 374, 397, 411, 437, 477, 512, 572, 657, 675, 727, 791, 834, 858, 881, 902, 924, 963, 976, 987, 1007, 1026, 1064, 1096, 1110, 1159, 1173, 1209, 1232, 1256, 1297, 1332, 1357, 1367, 1377, 1381, 1390, 1398, 1404, 1423, 1430, 1484, 1495, 1499, 1512, 1517, 1585, 1712, 2993, 3007, 3026, 3038, 3042, 3054, 3083, 3102, 3111, 3114, 3124, 3185, 3292
Zero-point energy: 553 kJ/mol
Entropy at 298.15 K (vibrations below 60 cm^-1 counted as 60): 438.1 J/(mol K)
Rotational constants (GHz): 2.065, 0.555, 0.500

C=C([C@H]1CC[C@H](NC(C)=O)[C@H](F)c2occc2N1)[N+](=O)[O-], C13H16FN3O4:

Frequencies (harmonic, cm-1): 31, 37, 50, 56, 60, 66, 83, 97, 120, 146, 190, 217, 226, 238, 263, 277, 304, 337, 362, 373, 403, 418, 441, 478, 481, 507, 562, 589, 600, 624, 635, 639, 680, 694, 727, 750, 769, 797, 814, 833, 846, 862, 875, 900, 907, 930, 934, 973, 992, 1007, 1013, 1039, 1060, 1074, 1090, 1109, 1144, 1156, 1166, 1184, 1192, 1214, 1248, 1258, 1274, 1309, 1328, 1342, 1351, 1363, 1376, 1388, 1390, 1405, 1408, 1416, 1432, 1452, 1479, 1489, 1495, 1499, 1517, 1543, 1547, 1584, 1673, 1702, 1737, 3029, 3049, 3057, 3064, 3066, 3092, 3110, 3125, 3136, 3157, 3179, 3255, 3283, 3289, 3543, 3630
Zero-point energy: 770 kJ/mol
Entropy at 298.15 K (vibrations below 60 cm^-1 counted as 60): 605.5 J/(mol K)
Rotational constants (GHz): 0.333, 0.277, 0.178

C=C([C@H]1CC[C@H]1C(=O)Cc1nccnc1N)[N+](=O)[O-], C12H14N4O3:

Frequencies (harmonic, cm-1): 22, 44, 67, 81, 90, 95, 100, 134, 167, 196, 230, 283, 302, 307, 327, 358, 408, 418, 449, 455, 501, 526, 562, 569, 600, 617, 624, 676, 704, 710, 725, 759, 782, 804, 822, 857, 873, 894, 904, 929, 943, 958, 962, 976, 977, 998, 1055, 1068, 1073, 1090, 1118, 1130, 1171, 1185, 1217, 1232, 1236, 1256, 1263, 1274, 1279, 1285, 1348, 1353, 1379, 1384, 1406, 1430, 1461, 1472, 1478, 1496, 1499, 1589, 1594, 1620, 1661, 1712, 1742, 3029, 3082, 3083, 3089, 3107, 3127, 3141, 3155, 3180, 3182, 3202, 3281, 3523, 3645
Zero-point energy: 683 kJ/mol
Entropy at 298.15 K (vibrations below 60 cm^-1 counted as 60): 547.6 J/(mol K)
Rotational constants (GHz): 0.561, 0.360, 0.260